Effects of one substituent, calculated (gas phase, 298.15 K, from a machine-learned potential, ±0.5 kcal/mol):

**Bond dissociation enthalpy**

substituent,molecule,product,bond dissociation enthalpy (kcal/mol)
chloro,C#CCc1ccc(Cl)o1,C#CCc1[c]cc(Cl)o1 + [H],119.2
cyano,C#CCc1ccc(C#N)o1,C#CCc1[c]cc(C#N)o1 + [H],120.1
silyl,C#CCc1ccc([SiH3])o1,C#CCc1[c]cc([SiH3])o1 + [H],119.9
H,C#CCc1ccco1 (2-propargylfuran),C#CCc1[c]cco1 + [H],119.2
4-chlorophenyl,C#CCc1ccc(-c2ccc(Cl)cc2)o1,C#CCc1[c]cc(-c2ccc(Cl)cc2)o1 + [H],120.8

**Deprotonation enthalpy**

substituent,molecule,product,deprotonation enthalpy (kcal/mol)
formyl,CCCCCC=O,CCCC[CH-]C=O,363.9
carbamoyl,CCCCCC(N)=O,CCCC[CH-]C(N)=O,373.8
methoxycarbonyl,CCCCCC(=O)OC,CCCC[CH-]C(=O)OC,370.7
nitro,CCCCC[N+](=O)[O-],CCCC[CH-][N+](=O)[O-],355.8
acetyl,CCCCCC(C)=O,CCCC[CH-]C(C)=O,365.6

substituent,molecule,product,deprotonation enthalpy (kcal/mol)
phenyl,O=C(CB(O)O)NCc1ccccc1,O=C([CH-]B(O)O)NCc1ccccc1,351.8
H,CNC(=O)CB(O)O,CNC(=O)[CH-]B(O)O,356.0
2-thienyl,O=C(CB(O)O)NCc1cccs1,O=C([CH-]B(O)O)NCc1cccs1,351.1
fluoromethyl,O=C(CB(O)O)NCCF,O=C([CH-]B(O)O)NCCF,352.0
mercapto,O=C(CB(O)O)NCS,O=C([CH-]B(O)O)NCS,348.0